Proton affinities, computed (isolated molecules, 298.15 K, machine-learned potential, ±0.5 kcal/mol)

O=C1CCC1CCl

{"ion_formed": "[OH+]=C1CCC1CCl", "atom": "O", "proton_affinity_kcal_per_mol": 194.5}

C=C(C)CC(OC(C)=O)C(C)C

{"ion_formed": "C=C(C)CC(OC(C)=[OH+])C(C)C", "atom": "O", "proton_affinity_kcal_per_mol": 205.6}
{"ion_formed": "C=C(C)CC([OH+]C(C)=O)C(C)C", "atom": "O", "proton_affinity_kcal_per_mol": 192.0}

CC(=O)NC(NC(=O)c1ccccc1)N(C)C

{"ion_formed": "CC(=O)NC(NC(=O)c1ccccc1)[NH+](C)C", "atom": "N", "proton_affinity_kcal_per_mol": 234.7}
{"ion_formed": "CC(=O)NC(NC(=[OH+])c1ccccc1)N(C)C", "atom": "O", "proton_affinity_kcal_per_mol": 229.4}
{"ion_formed": "CC(=[OH+])NC(NC(=O)c1ccccc1)N(C)C", "atom": "O", "proton_affinity_kcal_per_mol": 229.2}

CC(=O)C1(NO)OCCc2nc(CO)nnc21

{"ion_formed": "CC(=O)C1(NO)OCCc2nc(CO)[nH+]nc21", "atom": "N", "proton_affinity_kcal_per_mol": 223.9}
{"ion_formed": "CC(=O)C1(NO)OCCc2nc(CO)n[nH+]c21", "atom": "N", "proton_affinity_kcal_per_mol": 219.1}
{"ion_formed": "CC(=O)C1(NO)OCCc2[nH+]c(CO)nnc21", "atom": "N", "proton_affinity_kcal_per_mol": 215.1}
{"ion_formed": "CC(=O)C1([NH2+]O)OCCc2nc(CO)nnc21", "atom": "N", "proton_affinity_kcal_per_mol": 212.6}
{"ion_formed": "CC(=O)C1(NO)[OH+]CCc2nc(CO)nnc21", "atom": "O", "proton_affinity_kcal_per_mol": 200.6}

OB(O)CN=Cc1ccccc1

{"ion_formed": "OB(O)C[NH+]=Cc1ccccc1", "atom": "N", "proton_affinity_kcal_per_mol": 230.0}
{"ion_formed": "OB([OH2+])CN=Cc1ccccc1", "atom": "O", "proton_affinity_kcal_per_mol": 181.6}

COC(=O)OCSC

{"ion_formed": "COC(=[OH+])OCSC", "atom": "O", "proton_affinity_kcal_per_mol": 201.4}
{"ion_formed": "COC(=O)OC[SH+]C", "atom": "S", "proton_affinity_kcal_per_mol": 197.9}
{"ion_formed": "COC(=O)[OH+]CSC", "atom": "O", "proton_affinity_kcal_per_mol": 182.1}
{"ion_formed": "C[OH+]C(=O)OCSC", "atom": "O", "proton_affinity_kcal_per_mol": 178.5}

CC(C)(C)N(CC#N)C(=O)O

{"ion_formed": "CC(C)(C)N(CC#N)C(O)=[OH+]", "atom": "O", "proton_affinity_kcal_per_mol": 199.9}
{"ion_formed": "CC(C)(C)N(CC#[NH+])C(=O)O", "atom": "N", "proton_affinity_kcal_per_mol": 188.3}

Cc1cc(-c2ccc(C#N)cc2)n[nH]1

{"ion_formed": "Cc1cc(-c2ccc(C#N)cc2)[nH+][nH]1", "atom": "N", "proton_affinity_kcal_per_mol": 214.9}
{"ion_formed": "Cc1cc(-c2ccc(C#[NH+])cc2)n[nH]1", "atom": "N", "proton_affinity_kcal_per_mol": 201.8}

CC(=O)Nc1ccnc(N)n1

{"ion_formed": "CC(=O)Nc1cc[nH+]c(N)n1", "atom": "N", "proton_affinity_kcal_per_mol": 227.1}
{"ion_formed": "CC(=[OH+])Nc1ccnc(N)n1", "atom": "O", "proton_affinity_kcal_per_mol": 207.7}
{"ion_formed": "CC(=O)Nc1ccnc([NH3+])n1", "atom": "N", "proton_affinity_kcal_per_mol": 206.9}

CP(C)C=COCC(N)=O

{"ion_formed": "C[PH+](C)C=COCC(N)=O", "atom": "P", "proton_affinity_kcal_per_mol": 230.6}
{"ion_formed": "CP(C)C=COCC(N)=[OH+]", "atom": "O", "proton_affinity_kcal_per_mol": 207.3}

C1CCc2nc(SC3CNCC4CCNC43)nnc2C1

{"ion_formed": "C1CCc2nc(SC3CNCC4CC[NH2+]C43)nnc2C1", "atom": "N", "proton_affinity_kcal_per_mol": 244.1}
{"ion_formed": "C1CCc2nc(SC3C[NH2+]CC4CCNC43)nnc2C1", "atom": "N", "proton_affinity_kcal_per_mol": 238.9}
{"ion_formed": "C1CCc2nc(SC3CNCC4CCNC43)[nH+]nc2C1", "atom": "N", "proton_affinity_kcal_per_mol": 236.5}
{"ion_formed": "C1CCc2[nH+]nc(SC3CNCC4CCNC43)nc2C1", "atom": "N", "proton_affinity_kcal_per_mol": 223.9}
{"ion_formed": "C1CCc2nc([SH+]C3CNCC4CCNC43)nnc2C1", "atom": "S", "proton_affinity_kcal_per_mol": 204.4}